Isomers, computed (gas phase, 298.15 K, ±0.01 eV):

C10H12BrN

isomer: relative enthalpy (eV)
BrC/N=C/CCc1ccccc1: 0.000
BrC/N=C\CCc1ccccc1: 0.082

C11H10O2S

CC#CCC(=O)/C=C(\O)c1cccs1: 0.000
CC#CCC(=O)/C=C(/O)c1cccs1: 0.627